Computed bond lengths and angles (isolated molecules, atoms numbered as in the SMILES, hydrogens last)

CO[C@@H]1C=CCC[C@H]1CCl:

| bond | length (Å) |
| --- | --- |
| C1-O2 | 1.411 |
| O2-C3 | 1.423 |
| C3-C4 | 1.504 |
| C4=C5 | 1.334 |
| C5-C6 | 1.500 |
| C6-C7 | 1.525 |
| C7-C8 | 1.524 |
| C8-C9 | 1.516 |
| C9-Cl10 | 1.795 |
| C8-C3 | 1.520 |

| angle | value (degrees) |
| --- | --- |
| C1-O2-C3 | 112.7 |
| O2-C3-C4 | 110.9 |
| O2-C3-C8 | 107.5 |
| C4-C3-C8 | 111.1 |
| C3-C4-C5 | 123.5 |
| C4-C5-C6 | 123.2 |
| C5-C6-C7 | 111.7 |
| C6-C7-C8 | 110.8 |
| C7-C8-C9 | 113.6 |
| C7-C8-C3 | 109.8 |
| C9-C8-C3 | 112.1 |
| C8-C9-Cl10 | 112.6 |

CO[C@@H]1C=CCC[C@H]1OC(C)=O:

| bond | length (Å) |
| --- | --- |
| C1-O2 | 1.416 |
| O2-C3 | 1.420 |
| C3-C4 | 1.497 |
| C4=C5 | 1.334 |
| C5-C6 | 1.499 |
| C6-C7 | 1.523 |
| C7-C8 | 1.512 |
| C8-O9 | 1.444 |
| O9-C10 | 1.345 |
| C10-C11 | 1.499 |
| C10=O12 | 1.205 |
| C8-C3 | 1.530 |

| angle | value (degrees) |
| --- | --- |
| C1-O2-C3 | 112.5 |
| O2-C3-C4 | 108.0 |
| O2-C3-C8 | 109.8 |
| C4-C3-C8 | 112.7 |
| C3-C4-C5 | 123.7 |
| C4-C5-C6 | 123.2 |
| C5-C6-C7 | 111.1 |
| C6-C7-C8 | 111.3 |
| C7-C8-O9 | 107.1 |
| C7-C8-C3 | 111.6 |
| O9-C8-C3 | 109.7 |
| C8-O9-C10 | 116.0 |
| O9-C10-C11 | 110.9 |
| O9-C10-O12 | 123.8 |

CO[C@@H]1C=CCC[C@@H]1[SiH3]:

| bond | length (Å) |
| --- | --- |
| C1-O2 | 1.410 |
| O2-C3 | 1.429 |
| C3-C4 | 1.505 |
| C4=C5 | 1.335 |
| C5-C6 | 1.499 |
| C6-C7 | 1.523 |
| C7-C8 | 1.532 |
| C8-Si9 | 1.881 |
| C8-C3 | 1.524 |

| angle | value (degrees) |
| --- | --- |
| C1-O2-C3 | 113.5 |
| O2-C3-C4 | 112.4 |
| O2-C3-C8 | 106.2 |
| C4-C3-C8 | 112.6 |
| C3-C4-C5 | 123.0 |
| C4-C5-C6 | 123.5 |
| C5-C6-C7 | 111.5 |
| C6-C7-C8 | 110.6 |
| C7-C8-Si9 | 112.4 |
| C7-C8-C3 | 110.3 |
| Si9-C8-C3 | 110.2 |

CO[C@@H]1C=CCC[C@@H]1c1ccco1:

| bond | length (Å) |
| --- | --- |
| C1-O2 | 1.416 |
| O2-C3 | 1.422 |
| C3-C4 | 1.501 |
| C4=C5 | 1.334 |
| C5-C6 | 1.499 |
| C6-C7 | 1.523 |
| C7-C8 | 1.524 |
| C8-C9 | 1.484 |
| C9:C10 | 1.357 |
| C10:C11 | 1.433 |
| C11:C12 | 1.354 |
| C12:O13 | 1.362 |
| C8-C3 | 1.541 |
| O13:C9 | 1.366 |

| angle | value (degrees) |
| --- | --- |
| C1-O2-C3 | 114.5 |
| O2-C3-C4 | 107.0 |
| O2-C3-C8 | 112.5 |
| C4-C3-C8 | 110.6 |
| C3-C4-C5 | 123.4 |
| C4-C5-C6 | 123.4 |
| C5-C6-C7 | 111.7 |
| C6-C7-C8 | 109.8 |
| C7-C8-C9 | 112.0 |
| C7-C8-C3 | 109.5 |
| C9-C8-C3 | 112.1 |
| C8-C9-C10 | 133.7 |
| C8-C9-O13 | 116.3 |
| C10-C9-O13 | 109.9 |

CO[C@@H]1CCC=C[C@@H]1Br:

| bond | length (Å) |
| --- | --- |
| C1-O2 | 1.411 |
| O2-C3 | 1.404 |
| C3-C4 | 1.513 |
| C4-C5 | 1.524 |
| C5-C6 | 1.499 |
| C6=C7 | 1.336 |
| C7-C8 | 1.490 |
| C8-Br9 | 1.971 |
| C8-C3 | 1.528 |

| angle | value (degrees) |
| --- | --- |
| C1-O2-C3 | 113.8 |
| O2-C3-C4 | 108.1 |
| O2-C3-C8 | 114.5 |
| C4-C3-C8 | 110.8 |
| C3-C4-C5 | 110.2 |
| C4-C5-C6 | 111.8 |
| C5-C6-C7 | 123.6 |
| C6-C7-C8 | 122.9 |
| C7-C8-Br9 | 108.9 |
| C7-C8-C3 | 112.0 |
| Br9-C8-C3 | 111.1 |

CO[C@@H]1CCC=C[C@H]1Br:

| bond | length (Å) |
| --- | --- |
| C1-O2 | 1.411 |
| O2-C3 | 1.418 |
| C3-C4 | 1.516 |
| C4-C5 | 1.523 |
| C5-C6 | 1.497 |
| C6=C7 | 1.335 |
| C7-C8 | 1.487 |
| C8-Br9 | 1.976 |
| C8-C3 | 1.529 |

| angle | value (degrees) |
| --- | --- |
| C1-O2-C3 | 113.3 |
| O2-C3-C4 | 107.5 |
| O2-C3-C8 | 109.2 |
| C4-C3-C8 | 110.7 |
| C3-C4-C5 | 110.7 |
| C4-C5-C6 | 111.5 |
| C5-C6-C7 | 123.4 |
| C6-C7-C8 | 122.7 |
| C7-C8-Br9 | 109.2 |
| C7-C8-C3 | 113.9 |
| Br9-C8-C3 | 109.0 |